# Bonds broken and formed, calculated (isolated molecules, 298.15 K, bond dissociation enthalpies in kJ/mol, from a machine-learned potential, ±2 kJ/mol)

c1cnc2sncc2n1 + CCl (chloromethane) -> C (methane) + Clc1nsc2nccnc12; broken H-C in c1cnc2sncc2n1 461.9, C-Cl in CCl (chloromethane) 349.7; formed H-C in C (methane) 438.0, C-Cl in Clc1nsc2nccnc12 390.4; ΔH 811.6 - 828.4 = -16.8 kJ/mol

CCC(C)CCC(C)(C)C + O (water) -> CCC(O)CCC(C)(C)C + C (methane); broken C-C in CCC(C)CCC(C)(C)C 365.9, O-H in O (water) 496.4; formed C-O in CCC(O)CCC(C)(C)C 400.4, C-H in C (methane) 438.0; ΔH 862.3 - 838.4 = 23.9 kJ/mol

CC(C)(C)CC(F)C1CO1 + CCl (chloromethane) -> C (methane) + CC(C)(C)CC(F)C1(Cl)CO1; broken H-C in CC(C)(C)CC(F)C1CO1 432.2, C-Cl in CCl (chloromethane) 349.7; formed H-C in C (methane) 438.0, C-Cl in CC(C)(C)CC(F)C1(Cl)CO1 372.8; ΔH 781.9 - 810.8 = -28.9 kJ/mol